**Reaction enthalpies from bond strengths, computed (isolated molecules, 298.15 K, bond dissociation enthalpies in kJ/mol, ±2 kJ/mol)**

N#Cc1ccc(C(O)CCN)cc1 + N (ammonia) → NCCC(N)O + N#Cc1ccccc1 (benzonitrile): ΔH 25.8 kJ/mol
  broken: C-C in N#Cc1ccc(C(O)CCN)cc1 414.6, N-H in N (ammonia) 448.6
  formed: C-N in NCCC(N)O 364.0, C-H in N#Cc1ccccc1 (benzonitrile) 473.4

C#Cc1ccc(C=C)nc1 + CCl (chloromethane) → C (methane) + C#Cc1cnc(C=C)cc1Cl: ΔH -18.2 kJ/mol
  broken: H-C in C#Cc1ccc(C=C)nc1 474.3, C-Cl in CCl (chloromethane) 349.7
  formed: H-C in C (methane) 438.0, C-Cl in C#Cc1cnc(C=C)cc1Cl 404.2

N#Cc1ccc(C(CO)CO)cc1 + C (methane) → CCO (ethanol) + N#Cc1ccc(CCO)cc1: ΔH 16.8 kJ/mol
  broken: C-C in N#Cc1ccc(C(CO)CO)cc1 317.1, C-H in C (methane) 438.0
  formed: C-C in CCO (ethanol) 363.9, C-H in N#Cc1ccc(CCO)cc1 374.4

CN(C)c1cc(CO)oc1O + [H][H] (hydrogen) → O (water) + Cc1cc(N(C)C)c(O)o1: ΔH -97.3 kJ/mol
  broken: O-C in CN(C)c1cc(CO)oc1O 319.5, H-H in [H][H] (hydrogen) 435.4
  formed: O-H in O (water) 496.4, C-H in Cc1cc(N(C)C)c(O)o1 355.8

COCC(O)C=CC(C)C + S (hydrogen sulfide) → CS (methanethiol) + CCC=CC(O)COC: ΔH 26.5 kJ/mol
  broken: C-C in COCC(O)C=CC(C)C 312.4, S-H in S (hydrogen sulfide) 380.5
  formed: C-S in CS (methanethiol) 311.1, C-H in CCC=CC(O)COC 355.3